# Reaction enthalpies from bond strengths, calculated (gas phase, 298.15 K, bond dissociation enthalpies in kJ/mol, from a machine-learned potential, ±1.8 kJ/mol)

CC(=O)NC#[N+][O-] + hydrogen ([H][H]) -> O=CNC#[N+][O-] + methane (C)
Broken: C-C in CC(=O)NC#[N+][O-] 380.3, H-H in hydrogen ([H][H]) 435.4
Formed: C-H in O=CNC#[N+][O-] 397.6, C-H in methane (C) 438.0
ΔH = 815.7 - 835.6 = -19.9 kJ/mol